Computed proton affinities (gas phase, 298.15 K, from a machine-learned potential, ±2 kJ/mol)

C#CCC=NCCC=C:

ion formed	atom	proton affinity (kJ/mol)
C#CCC=[NH+]CCC=C	N	957

acetamidocyclopentane (CC(=O)NC1CCCC1):

ion formed	atom	proton affinity (kJ/mol)
CC(=[OH+])NC1CCCC1	O	911

NC(Br)C1CCCC1:

ion formed	atom	proton affinity (kJ/mol)
[NH3+]C(Br)C1CCCC1	N	876

Clc1nsc(Cl)n1:

ion formed	atom	proton affinity (kJ/mol)
Clc1nsc(Cl)[nH+]1	N	823
Clc1nc(Cl)s[nH+]1	N	812

CC(O)c1ccncc1:

ion formed	atom	proton affinity (kJ/mol)
CC(O)c1cc[nH+]cc1	N	952
CC([OH2+])c1ccncc1	O	780

O=C(O)c1nnn[nH]1:

ion formed	atom	proton affinity (kJ/mol)
O=C(O)c1[nH]nn[nH+]1	N	827
O=C(O)c1n[nH+]n[nH]1	N	824
O=C(O)c1nn[nH+][nH]1	N	758
OC(=[OH+])c1nnn[nH]1	O	743
O=C([OH2+])c1nnn[nH]1	O	666